# Bonds broken and formed (computed, isolated molecules, 298.15 K, bond dissociation enthalpies in kJ/mol, ±3 kJ/mol)

Sc1ccc2ccc(C3CC3)nc2c1 + C (methane) → CSc1ccc2ccc(C3CC3)nc2c1 + [H][H] (hydrogen): ΔH 54.5 kJ/mol
  broken: S-H in Sc1ccc2ccc(C3CC3)nc2c1 337.9, C-H in C (methane) 438.0
  formed: S-C in CSc1ccc2ccc(C3CC3)nc2c1 286.0, H-H in [H][H] (hydrogen) 435.4